Isomers (computed, isolated molecules, 298.15 K)

C12H12O2 (±1 kJ/mol)

| isomer | ΔH relative to the lowest isomer listed (kJ/mol) |
| --- | --- |
| Cc1ccc(/C=C/C=C/C(=O)O)cc1 | 0.0 |
| Cc1ccc(/C=C/C=C\C(=O)O)cc1 | 4.3 |
| Cc1ccc(/C=C\C=C/C(=O)O)cc1 | 18.1 |
| Cc1ccc(/C=C\C=C\C(=O)O)cc1 | 11.1 |

C7H6O3 (±1.9 kJ/mol)

| isomer | ΔH relative to the lowest isomer listed (kJ/mol) |
| --- | --- |
| C#CCOC(=O)/C=C/C=O | 53.9 |
| O=C(OO)c1ccccc1 | 0.0 |

C14H17F3 (±1.1 kJ/mol)

| isomer | ΔH relative to the lowest isomer listed (kJ/mol) |
| --- | --- |
| Cc1ccc([C@@H]([C@H]2C[C@@H]2C)C(F)(F)F)c(C)c1 | 0.1 |
| Cc1ccc([C@@H]([C@@H]2C[C@@H]2C)C(F)(F)F)c(C)c1 | 5.3 |
| Cc1ccc([C@@H]([C@@H]2C[C@H]2C)C(F)(F)F)c(C)c1 | 0.0 |
| Cc1ccc([C@@H]([C@H]2C[C@H]2C)C(F)(F)F)c(C)c1 | 3.2 |

C8H12N2 (±1.9 kJ/mol)

| isomer | ΔH relative to the lowest isomer listed (kJ/mol) |
| --- | --- |
| CCc1cccc(CN)n1 | 37.5 |
| CCc1ccnc(CN)c1 | 43.0 |
| CCc1ccc(CN)cn1 | 47.5 |
| CC(C)c1cc(N)ccn1 | 8.2 |
| Cc1ccc(N(C)C)nc1 | 64.1 |
| CC(C)c1ccnc(N)c1 | 0.0 |
| Cc1cc(N(C)C)ccn1 | 69.3 |
| Cc1ccnc(N(C)C)c1 | 58.6 |
| CC(C)c1ccc(N)cn1 | 23.2 |
| CCc1cc(CN)ccn1 | 45.7 |
| CCc1ccc(CN)nc1 | 46.3 |
| CC(C)c1ccc(N)nc1 | 4.6 |

C18H21N3O2 (±4 kJ/mol)

| isomer | ΔH relative to the lowest isomer listed (kJ/mol) |
| --- | --- |
| CC(C)(O)Cc1cnc(NC/C=N/c2ccccc2)cc1C=O | 104.8 |
| CCc1cc2c(c(NC(=O)c3cccc(NN)c3)c1)OCCC2 | 93.3 |
| CCOc1cccc(/N=C/[C@@]2(CNc3cccc(N)c3)CO2)c1 | 243.8 |
| O=C(Nc1cccc(Nc2ccccc2)c1)N1CCCCOC1 | 49.3 |
| N#CCc1cccc(C[C@@](N)(c2ccccc2)N(O)CCO)c1 | 233.9 |
| O=C(Nc1cccc2nccnc12)[C@@H]1CCC[C@@H]2CCOC[C@H]21 | 0.0 |

C16H20N2OS (±4 kJ/mol)

| isomer | ΔH relative to the lowest isomer listed (kJ/mol) |
| --- | --- |
| C[C@@H](c1ccccc1)c1ccc(O[C@H](C)NN)c(S)c1 | 89.0 |
| O[C@@H]1CCSCN1CCCc1cc2ccccc2cn1 | 0.0 |
| N#C[C@@H]1CO[C@@H]2[C@@H](CSc3ccccc3)CCN[C@H]2C1 | 38.2 |

C8H15NO3 (±0.9 kJ/mol)

| isomer | ΔH relative to the lowest isomer listed (kJ/mol) |
| --- | --- |
| CO[C@@H]1COCC[C@H]1NC(C)=O | 4.9 |
| CO[C@@H]1COCC[C@@H]1NC(C)=O | 0.0 |

C15H20N4 (±1.2 kJ/mol)

| isomer | ΔH relative to the lowest isomer listed (kJ/mol) |
| --- | --- |
| C[C@@H](c1cccnc1)[C@@H]1C[C@H](N(C)C)c2[nH]ncc21 | 6.3 |
| C[C@@H](c1cccnc1)[C@@H]1C[C@@H](N(C)C)c2[nH]ncc21 | 7.2 |
| C[C@@H](c1cccnc1)[C@H]1C[C@H](N(C)C)c2[nH]ncc21 | 0.0 |
| C[C@@H](c1cccnc1)[C@H]1C[C@@H](N(C)C)c2[nH]ncc21 | 2.4 |